## Calculated geometry (gas phase, Å, at the energy minimum)

16
C4H8N2O2
H 1.88 -0.65 1.69
C -1.25 -0.66 1.70
H -0.69 1.99 -0.69
H 0.29 -1.74 -0.20
H -0.34 1.75 -2.25
N -0.16 1.41 -1.32
O 1.73 -0.33 -0.43
C 0.38 -0.65 -0.16
C -0.53 -0.00 -1.19
O 1.04 -0.73 2.16
H 0.09 0.89 1.31
C 0.09 -0.20 1.28
N -2.32 -1.00 1.95
H -0.34 -0.49 -2.15
H -1.57 -0.16 -0.93
H 1.70 0.57 -0.77

Structure: N#C[C@@H](O)[C@H](O)CN